Calculated bond dissociation enthalpy by substituent (gas phase, 298.15 K, ±0.5 kcal/mol)

substituent    molecule                 product                          bond dissociation enthalpy (kcal/mol)
nitro          COc1ccc([N+](=O)[O-])o1  COc1c[c]c([N+](=O)[O-])o1 + [H]  121.8
aminomethyl    COc1ccc(CN)o1            COc1c[c]c(CN)o1 + [H]            119.5
dimethylamino  COc1ccc(N(C)C)o1         COc1c[c]c(N(C)C)o1 + [H]         116.0
cyclopropyl    COc1ccc(C2CC2)o1         COc1c[c]c(C2CC2)o1 + [H]         119.4
mercapto       COc1ccc(S)o1             COc1c[c]c(S)o1 + [H]             119.9
isopropyl      COc1ccc(C(C)C)o1         COc1c[c]c(C(C)C)o1 + [H]         119.4
ethyl          CCc1ccc(OC)o1            CCc1[c]cc(OC)o1 + [H]            119.4
acetyl         COc1ccc(C(C)=O)o1        COc1c[c]c(C(C)=O)o1 + [H]        120.4
hydroxymethyl  COc1ccc(CO)o1            COc1c[c]c(CO)o1 + [H]            119.6
carboxy        COc1ccc(C(=O)O)o1        COc1c[c]c(C(=O)O)o1 + [H]        120.4
hydroxy        COc1ccc(O)o1             COc1c[c]c(O)o1 + [H]             120.7
carbamoyl      COc1ccc(C(N)=O)o1        COc1c[c]c(C(N)=O)o1 + [H]        120.9